**Calculated reaction enthalpies from bond strengths (gas phase, 298.15 K, bond dissociation enthalpies in kJ/mol, ±2 kJ/mol)**

C=Cc1cc(Br)on1 + Br -> C=CBr + Brc1ccno1
Broken: C-C in C=Cc1cc(Br)on1 509, Br-H in Br 365
Formed: C-Br in C=CBr 334, C-H in Brc1ccno1 488
ΔH = 874 - 822 = 52 kJ/mol

C=CCC=Cc1ccccc1 + O -> C=CCC=CO + c1ccccc1
Broken: C-C in C=CCC=Cc1ccccc1 488, O-H in O 496
Formed: C-O in C=CCC=CO 460, C-H in c1ccccc1 471
ΔH = 984 - 931 = 53 kJ/mol

C#CCCCCCCO + C -> C#CCC + CCCCCO
Broken: C-C in C#CCCCCCCO 328, C-H in C 438
Formed: C-C in C#CCC 330, C-H in CCCCCO 424
ΔH = 766 - 754 = 12 kJ/mol